## Bonds broken and formed, computed (gas phase, 298.15 K, bond dissociation enthalpies in kcal/mol, machine-learned potential, ±0.8 kcal/mol)

CN(c1cncc(C(F)F)c1)c1cccc2cncnc12 + ClCl (chlorine) → FC(F)c1cncc(N(CCl)c2cccc3cncnc23)c1 + Cl (hydrogen chloride)
Broken: C-H in CN(c1cncc(C(F)F)c1)c1cccc2cncnc12 91.1, Cl-Cl in ClCl (chlorine) 57.8
Formed: C-Cl in FC(F)c1cncc(N(CCl)c2cccc3cncnc23)c1 78.3, H-Cl in Cl (hydrogen chloride) 103.0
ΔH = 148.9 - 181.3 = -32.4 kcal/mol